Conformers of CC(C)[C@@H](C=O)Cc1ccc(N)cc1, calculated (gas phase, atoms numbered as in the SMILES, hydrogens last, ±0.4 kJ/mol):

conformer  shape                                                                                        energy above the lowest (kJ/mol)
1          C1-C2-C4-C5 -73°; C2-C4-C5-O6 110°; C2-C4-C7-C8 161°; C4-C7-C8-C9 94°; C10-C11-N12-H28 27°   0.00
2          C1-C2-C4-C5 66°; C2-C4-C5-O6 120°; C2-C4-C7-C8 60°; C4-C7-C8-C9 73°; C10-C11-N12-H28 156°    2.37
3          C1-C2-C4-C5 56°; C2-C4-C5-O6 -142°; C2-C4-C7-C8 -65°; C4-C7-C8-C9 90°; C10-C11-N12-H28 156°  3.25
4          C1-C2-C4-C5 158°; C2-C4-C5-O6 125°; C2-C4-C7-C8 66°; C4-C7-C8-C9 63°; C10-C11-N12-H28 156°   3.89
5          C1-C2-C4-C5 64°; C2-C4-C5-O6 28°; C2-C4-C7-C8 -177°; C4-C7-C8-C9 -77°; C10-C11-N12-H28 156°  3.95